Bond dissociation enthalpies (calculated, isolated molecules, 298.15 K, machine-learned potential, ±0.02 eV)

**NC(=O)C(S)c1ccccc1**

bond: radicals formed | bond dissociation enthalpy (eV)
- N-H: [NH]C(=O)C(S)c1ccccc1 + hydrogen atom, [H] | 4.905
- C-H: NC(=O)C(S)c1cc[c]cc1 + hydrogen atom, [H] | 4.904
- C-H: NC(=O)C(S)c1c[c]ccc1 + hydrogen atom, [H] | 4.894
- C-H: NC(=O)C(S)c1[c]cccc1 + hydrogen atom, [H] | 4.886
- C-N: amino radical, [NH2] + O=[C]C(S)c1ccccc1 | 4.325
- S-H: NC(=O)C([S])c1ccccc1 + hydrogen atom, [H] | 3.773
- C-C: NC(=O)[CH]S + phenyl radical, [c]1ccccc1 | 3.771
- C-H: NC(=O)[C](S)c1ccccc1 + hydrogen atom, [H] | 3.465
- C-C: N[C]=O + S[CH]c1ccccc1 | 3.040
- C-S: NC(=O)[CH]c1ccccc1 + sulfanyl radical, [SH] | 2.670

**NC(=O)C(c1ccccc1)c1ccco1**

- C-H: NC(=O)C(c1ccccc1)c1[c]cco1 + hydrogen atom, [H] | 5.221
- C-H: NC(=O)C(c1ccccc1)c1c[c]co1 + hydrogen atom, [H] | 5.209
- C-H: NC(=O)C(c1ccccc1)c1cc[c]o1 + hydrogen atom, [H] | 5.201
- N-H: [NH]C(=O)C(c1ccccc1)c1ccco1 + hydrogen atom, [H] | 4.911
- C-H: NC(=O)C(c1[c]cccc1)c1ccco1 + hydrogen atom, [H] | 4.907
- C-H: NC(=O)C(c1cc[c]cc1)c1ccco1 + hydrogen atom, [H] | 4.896
- C-H: NC(=O)C(c1c[c]ccc1)c1ccco1 + hydrogen atom, [H] | 4.882
- C-N: amino radical, [NH2] + O=[C]C(c1ccccc1)c1ccco1 | 4.314
- C-C: NC(=O)[CH]c1ccccc1 + [c]1ccco1 | 4.263
- C-C: NC(=O)[CH]c1ccco1 + phenyl radical, [c]1ccccc1 | 3.547
- C-H: NC(=O)[C](c1ccccc1)c1ccco1 + hydrogen atom, [H] | 3.411
- C-C: N[C]=O + [CH](c1ccccc1)c1ccco1 | 2.772

**NC(=O)Cc1ccccc1**

- C-H: NC(=O)Cc1cc[c]cc1 + hydrogen atom, [H] | 4.903
- N-H: [NH]C(=O)Cc1ccccc1 + hydrogen atom, [H] | 4.895
- C-H: NC(=O)Cc1[c]cccc1 + hydrogen atom, [H] | 4.893
- C-H: NC(=O)Cc1c[c]ccc1 + hydrogen atom, [H] | 4.889
- C-C: [CH2]C(N)=O + phenyl radical, [c]1ccccc1 | 4.336
- C-N: amino radical, [NH2] + O=[C]Cc1ccccc1 | 4.326
- C-H: NC(=O)[CH]c1ccccc1 + hydrogen atom, [H] | 3.852
- C-C: N[C]=O + benzyl radical, [CH2]c1ccccc1 | 3.282

**NC(CF)c1ccccc1**

- C-F: [CH2]C(N)c1ccccc1 + fluorine atom, [F] | 4.969
- C-H: NC(CF)c1[c]cccc1 + hydrogen atom, [H] | 4.923
- C-H: NC(CF)c1cc[c]cc1 + hydrogen atom, [H] | 4.894
- C-H: NC(CF)c1c[c]ccc1 + hydrogen atom, [H] | 4.878
- N-H: [NH]C(CF)c1ccccc1 + hydrogen atom, [H] | 4.417
- C-H: NC([CH]F)c1ccccc1 + hydrogen atom, [H] | 4.410
- C-C: N[CH]CF + phenyl radical, [c]1ccccc1 | 4.126
- C-H: N[C](CF)c1ccccc1 + hydrogen atom, [H] | 3.586
- C-N: amino radical, [NH2] + FC[CH]c1ccccc1 | 3.351
- C-C: N[CH]c1ccccc1 + [CH2]F | 3.237

**NC(O)c1ccccc1**

- C-H: NC(O)c1cc[c]cc1 + hydrogen atom, [H] | 4.914
- C-H: NC(O)c1[c]cccc1 + hydrogen atom, [H] | 4.886
- C-H: NC(O)c1c[c]ccc1 + hydrogen atom, [H] | 4.878
- O-H: NC([O])c1ccccc1 + hydrogen atom, [H] | 4.604
- N-H: [NH]C(O)c1ccccc1 + hydrogen atom, [H] | 4.418
- C-C: N[CH]O + phenyl radical, [c]1ccccc1 | 4.281
- C-H: N[C](O)c1ccccc1 + hydrogen atom, [H] | 3.557
- C-O: N[CH]c1ccccc1 + hydroxyl radical, [OH] | 3.544
- C-N: amino radical, [NH2] + O[CH]c1ccccc1 | 3.320

**NC(c1ccccc1)C1CC1**

- C-H: NC(c1[c]cccc1)C1CC1 + hydrogen atom, [H] | 4.907
- C-H: NC(c1cc[c]cc1)C1CC1 + hydrogen atom, [H] | 4.889
- C-H: NC(c1c[c]ccc1)C1CC1 + hydrogen atom, [H] | 4.868
- C-H: NC(c1ccccc1)C1[CH]C1 + hydrogen atom, [H] | 4.717
- C-H: NC([C]1CC1)c1ccccc1 + hydrogen atom, [H] | 4.627
- N-H: [NH]C(c1ccccc1)C1CC1 + hydrogen atom, [H] | 4.383
- C-C: N[CH]C1CC1 + phenyl radical, [c]1ccccc1 | 4.141
- C-C: N[CH]c1ccccc1 + [CH]1CC1 | 3.506
- C-H: N[C](c1ccccc1)C1CC1 + hydrogen atom, [H] | 3.490
- C-N: amino radical, [NH2] + [CH](c1ccccc1)C1CC1 | 3.182

**NC(c1ccccc1)[N+](=O)[O-]**

- C-H: NC(c1[c]cccc1)[N+](=O)[O-] + hydrogen atom, [H] | 4.912
- C-H: NC(c1cc[c]cc1)[N+](=O)[O-] + hydrogen atom, [H] | 4.904
- C-H: NC(c1c[c]ccc1)[N+](=O)[O-] + hydrogen atom, [H] | 4.902
- N-H: [NH]C(c1ccccc1)[N+](=O)[O-] + hydrogen atom, [H] | 4.493
- C-C: N[CH][N+](=O)[O-] + phenyl radical, [c]1ccccc1 | 3.783
- C-H: N[C](c1ccccc1)[N+](=O)[O-] + hydrogen atom, [H] | 3.435
- C-N: amino radical, [NH2] + O=[N+]([O-])[CH]c1ccccc1 | 3.404
- C-N: N[CH]c1ccccc1 + O=[N+][O-] | 1.998

**NCC(C=O)c1ccccc1**

- C-H: NCC(C=O)c1cc[c]cc1 + hydrogen atom, [H] | 4.899
- C-H: NCC(C=O)c1[c]cccc1 + hydrogen atom, [H] | 4.893
- C-H: NCC(C=O)c1c[c]ccc1 + hydrogen atom, [H] | 4.886
- N-H: [NH]CC(C=O)c1ccccc1 + hydrogen atom, [H] | 4.388
- C-C: NC[CH]C=O + phenyl radical, [c]1ccccc1 | 4.094
- C-H: N[CH]C(C=O)c1ccccc1 + hydrogen atom, [H] | 4.030
- C-H: NCC([C]=O)c1ccccc1 + hydrogen atom, [H] | 3.922
- C-N: amino radical, [NH2] + [CH2]C(C=O)c1ccccc1 | 3.786
- C-H: NC[C](C=O)c1ccccc1 + hydrogen atom, [H] | 3.637
- C-C: NC[CH]c1ccccc1 + formyl radical, [CH]=O | 3.155
- C-C: [CH2]N + O=C[CH]c1ccccc1 | 2.863